## Electron affinities of radicals, calculated (isolated molecules, 298.15 K, from a machine-learned potential, ±2 kJ/mol)

radical,anion,electron affinity (kJ/mol)
[O]C(=O)c1ccc(-c2ccccc2)nn1,O=C([O-])c1ccc(-c2ccccc2)nn1,371
[O]C(=O)c1ccc(Br)nn1,O=C([O-])c1ccc(Br)nn1,392
[O]C(=O)c1ccc(C(=O)O)nn1,O=C([O-])c1ccc(C(=O)O)nn1,415
[O]C(=O)c1ccc(C(F)(F)F)nn1,O=C([O-])c1ccc(C(F)(F)F)nn1,403